Calculated positions (Å), relaxed positions (Å), forces (eV/Å, ±0.009) and work on the way back, half of force times distance (eV), a distorted molecule. Atoms in the order of the SMILES, hydrogens last

C=C[C@H](N/C=C\[C@H]1CO1)c1ccc([N+](=O)[O-])cc1

atom x y z x0 y0 z0 Fx Fy Fz work
C1 1.061 -0.976 3.249 1.061 -0.976 3.249 0.030 0.000 -0.011 0.000
C2 0.224 -0.629 2.274 0.224 -0.629 2.274 0.016 -0.007 0.003 0.000
C3 0.673 -0.198 0.906 0.673 -0.198 0.906 0.013 0.048 0.055 0.000
N4 0.186 1.153 0.663 0.186 1.153 0.663 0.069 0.027 0.000 0.000
C5 0.554 1.757 -0.532 0.554 1.757 -0.532 -0.008 -0.027 -0.005 0.000
C6 0.706 3.072 -0.755 0.706 3.072 -0.755 -0.012 0.043 0.025 0.000
C7 0.549 4.156 0.237 0.549 4.156 0.237 0.027 -0.023 -0.024 0.000
C8 -0.677 4.350 1.018 -0.677 4.350 1.018 -0.033 0.019 0.014 0.000
O9 0.493 3.800 1.632 0.493 3.800 1.632 0.016 -0.008 0.009 0.000
C10 0.136 -1.166 -0.129 0.136 -1.166 -0.129 -0.233 0.284 0.107 0.000
C11 0.949 -2.191 -0.610 0.949 -2.191 -0.610 -0.047 -0.020 -0.046 0.000
C12 0.463 -3.118 -1.522 0.463 -3.118 -1.522 -0.009 0.011 0.017 0.000
C13 -0.853 -3.000 -1.940 -0.853 -3.000 -1.940 0.068 0.003 0.021 0.000
N14 -1.377 -3.972 -2.907 -1.377 -3.972 -2.907 -0.016 0.020 0.009 0.000
O15 -0.618 -4.844 -3.301 -0.618 -4.844 -3.301 0.000 -0.005 -0.004 0.000
O16 -2.542 -3.851 -3.257 -2.542 -3.851 -3.257 -0.001 -0.004 -0.005 0.000
C17 -1.689 -1.993 -1.482 -1.689 -1.993 -1.482 -0.251 0.239 0.085 0.000
C18 -1.183 -1.074 -0.573 -1.183 -1.074 -0.573 -2.431 3.002 1.340 0.000
H19 2.133 -0.957 3.101 2.133 -0.957 3.101 -0.016 0.001 -0.001 0.000
H20 0.698 -1.290 4.216 0.698 -1.290 4.216 -0.005 0.006 0.004 0.000
H21 -0.848 -0.648 2.432 -0.848 -0.648 2.432 -0.020 0.003 -0.008 0.000
H22 1.769 -0.246 0.875 1.769 -0.246 0.875 -0.008 -0.004 -0.004 0.000
H23 0.304 1.769 1.456 0.304 1.769 1.456 -0.001 -0.002 0.014 0.000
H24 0.683 1.071 -1.360 0.683 1.071 -1.360 -0.001 0.002 0.007 0.000
H25 0.953 3.383 -1.760 0.953 3.383 -1.760 0.008 -0.005 -0.006 0.000
H26 1.151 5.039 0.056 1.151 5.039 0.056 0.000 0.002 -0.003 0.000
H27 -0.946 5.340 1.364 -0.946 5.340 1.364 0.000 -0.009 -0.004 0.000
H28 -1.489 3.646 0.884 -1.489 3.646 0.884 -0.007 -0.001 -0.002 0.000
H29 1.974 -2.263 -0.271 1.974 -2.263 -0.271 -0.018 0.018 0.012 0.000
H30 1.077 -3.914 -1.909 1.077 -3.914 -1.909 0.016 -0.016 -0.006 0.000
H31 -2.705 -1.939 -1.840 -2.705 -1.939 -1.840 0.026 -0.019 0.002 0.000
H32 -1.994 -0.027 -0.103 -1.807 -0.268 -0.212 2.827 -3.576 -1.594 0.782

Sum of the work: 0.782 eV. Energy above the relaxed shape: 1.051 eV